Geometry and vibrations of CS[C@H]1C[C@H](C(C)(C)C)C(=O)O1, C9H16O2S, computed (isolated molecules, Å, at the energy minimum)

Vibrational wavenumbers, cm⁻¹: 50, 68, 78, 107, 156, 170, 192, 220, 229, 262, 281, 304, 320, 372, 382, 395, 409, 478, 549, 575, 682, 720, 747, 764, 791, 837, 951, 952, 959, 965, 969, 982, 996, 1001, 1036, 1061, 1069, 1103, 1157, 1196, 1224, 1263, 1277, 1294, 1311, 1325, 1348, 1363, 1373, 1403, 1405, 1432, 1475, 1485, 1492, 1493, 1498, 1500, 1514, 1517, 1530, 1844, 3025, 3029, 3030, 3035, 3052, 3069, 3098, 3102, 3103, 3106, 3110, 3122, 3132, 3143, 3144, 3161
Zero-point energy: 6.532 eV
Entropy at 298.15 K (vibrations below 60 cm^-1 counted as 60): 479.5 J/(mol K)
Rotational constants (GHz): 1.581, 0.500, 0.444

28
C9H16O2S
C 0.86 1.34 -0.65
H 2.65 1.69 -1.81
C 0.64 -1.09 0.28
C 1.38 2.00 0.62
H -0.55 -0.17 -1.25
H -0.18 -2.26 1.97
O -1.34 -0.67 1.48
H -3.35 -4.05 0.61
H -2.31 -3.83 2.02
H 1.07 -1.76 -0.46
H 1.68 0.34 -2.40
H 2.04 2.83 0.36
H 2.67 0.16 -0.94
H -0.28 1.92 -2.40
H -0.80 2.73 -0.91
C -1.16 0.42 0.67
C 2.03 0.85 -1.50
H 0.57 2.40 1.22
C -2.71 -3.35 1.13
C -0.05 0.13 -0.33
C -0.50 -1.75 1.06
S -1.38 -2.91 -0.00
O -1.83 1.40 0.81
H -3.28 -2.47 1.40
H 0.70 3.21 -1.72
C 0.06 2.36 -1.47
H 1.42 -0.79 0.97
H 1.96 1.31 1.23